## Proton affinities (calculated, isolated molecules, 298.15 K, machine-learned potential, ±0.02 eV)

### CC=Cc1cccc(C#N)c1

| ion formed | atom | proton affinity (eV) |
| --- | --- | --- |
| CC=Cc1cccc(C#[NH+])c1 | N | 8.537 |

### CC=Cc1cccc(CN)c1

| ion formed | atom | proton affinity (eV) |
| --- | --- | --- |
| CC=Cc1cccc(C[NH3+])c1 | N | 9.658 |